Distorted molecules: calculated positions (Å) and forces (eV/Å, ±0.009); atoms in the order of the SMILES, hydrogens last

C=CCCC(=O)SCS

Energy above the relaxed shape: 3.438 eV

| atom | x (Å) | y (Å) | z (Å) | Fx (eV/Å) | Fy (eV/Å) | Fz (eV/Å) |
| --- | --- | --- | --- | --- | --- | --- |
| C1 | -1.699 | 1.325 | 0.295 | -5.712 | 5.156 | 5.287 |
| C2 | -0.891 | 2.270 | 0.038 | 6.940 | -3.809 | -2.923 |
| C3 | 0.576 | 1.915 | -0.686 | -7.490 | 2.047 | -5.777 |
| C4 | 0.552 | 0.518 | -1.416 | -1.235 | 2.410 | 1.453 |
| C5 | 0.734 | -0.464 | -0.371 | 1.932 | -2.947 | 5.089 |
| O6 | 1.342 | -0.358 | 0.754 | -1.742 | 0.730 | -3.729 |
| S7 | 0.105 | -2.097 | -0.691 | -0.044 | 0.836 | -0.529 |
| C8 | 0.560 | -3.030 | 0.830 | -2.947 | -0.471 | -3.076 |
| S9 | -0.567 | -2.713 | 2.158 | 0.635 | 1.080 | 0.857 |
| H10 | -1.903 | 0.487 | -0.117 | -0.277 | -5.833 | -2.450 |
| H11 | -2.662 | 1.715 | 0.982 | 2.296 | -1.190 | -1.834 |
| H12 | -0.853 | 3.190 | 0.359 | -0.422 | 4.605 | 2.053 |
| H13 | 1.418 | 2.110 | -0.236 | 4.109 | 0.515 | 3.415 |
| H14 | 0.551 | 2.868 | -1.459 | 0.263 | -2.516 | 0.993 |
| H15 | 1.320 | 0.367 | -2.100 | 1.665 | 0.104 | -1.202 |
| H16 | -0.359 | 0.290 | -1.972 | -0.139 | 0.337 | 0.213 |
| H17 | 0.346 | -3.969 | 0.242 | 0.405 | 0.105 | 1.799 |
| H18 | 1.558 | -2.858 | 0.979 | 2.364 | 0.174 | 0.752 |
| H19 | -0.008 | -1.461 | 2.474 | -0.600 | -1.328 | -0.390 |

CC(=O)/C=C(/O)F

Energy above the relaxed shape: 5.353 eV

| atom | x (Å) | y (Å) | z (Å) | Fx (eV/Å) | Fy (eV/Å) | Fz (eV/Å) |
| --- | --- | --- | --- | --- | --- | --- |
| C1 | 0.081 | -1.493 | 0.798 | -1.928 | 1.446 | -10.316 |
| C2 | 1.004 | -0.417 | 0.470 | -1.586 | 2.520 | 3.364 |
| O3 | 2.009 | -0.422 | 1.226 | -1.016 | 1.328 | -3.153 |
| C4 | 0.290 | 0.778 | -0.265 | 20.064 | 1.718 | 6.297 |
| C5 | -0.798 | 0.899 | -0.703 | -2.351 | 9.839 | -5.048 |
| O6 | -1.284 | 1.940 | -1.368 | 0.629 | 2.748 | 0.089 |
| F7 | -1.509 | 0.016 | -0.680 | -11.248 | -11.272 | -0.273 |
| H8 | -0.753 | -1.431 | 1.314 | -4.117 | 1.337 | 1.976 |
| H9 | -0.111 | -2.095 | -0.293 | -0.266 | 1.622 | 2.612 |
| H10 | 0.611 | -2.124 | 1.175 | 5.980 | -7.247 | 4.927 |
| H11 | 1.141 | 1.730 | -0.313 | -2.761 | -2.629 | -0.011 |
| H12 | -0.626 | 2.689 | -1.232 | -1.399 | -1.410 | -0.464 |